Computed tautomers (isolated molecules, 298.15 K, ±1.5 to 4 kJ/mol):

| tautomer A | tautomer B | ΔH (A to B) (kJ/mol) | ΔG (A to B) (kJ/mol) | B at equilibrium (%) |
| --- | --- | --- | --- | --- |
| CC(=O)NC1C2CCCCC21 | C=C(O)NC1C2CCCCC21 | 94.0 | 98.2 | <1 |
| CC(=O)NC1C2CCCCC21 | CC(O)=NC1C2CCCCC21 | 53.0 | 56.5 | <1 |
| C=C(Br)COC=CO | C=C(Br)COCC=O | -18.2 | -22.3 | >99 |
| C#CCNC(=O)OCC(=O)O | C#CCN=C(O)OCC(=O)O | 81.4 | 85.2 | <1 |
| C#CCNC(=O)OCC(=O)O | C#CCN=C(O)OC=C(O)O | 177.1 | 182.3 | <1 |
| C#CCNC(=O)OCC(=O)O | C#CCNC(=O)OC=C(O)O | 101.2 | 103.4 | <1 |
| CC(=O)c1ccc(CO)s1 | C=C(O)c1ccc(CO)s1 | 53.6 | 55.3 | <1 |
| CC(C)c1cccc(C(=O)OCC(N)=O)c1 | CC(C)c1cccc(C(=O)OC=C(N)O)c1 | 102.6 | 99.5 | <1 |
| CC(C)c1cccc(C(=O)OCC(N)=O)c1 | CC(C)c1cccc(C(=O)OCC(=N)O)c1 | 47.9 | 46.2 | <1 |
| CC(C)(C)OC(=O)Cc1ocnc1CC(=O)c1cocn1 | CC(C)(C)OC(=O)Cc1ocnc1C=C(O)c1cocn1 | -0.7 | -1.4 | 63 |
| CC(C)(C)OC(=O)Cc1ocnc1CC(=O)c1cocn1 | CC(C)(C)OC(O)=Cc1ocnc1CC(=O)c1cocn1 | 92.4 | 91.0 | <1 |
| CC(C)(C)OC(=O)Cc1ocnc1CC(=O)c1cocn1 | CC(C)(C)OC(O)=Cc1ocnc1C=C(O)c1cocn1 | 83.0 | 83.6 | <1 |